Tautomers (calculated, isolated molecules, 298.15 K, ±0.4 kcal/mol)

tautomer A     tautomer B     ΔH (A to B) (kcal/mol)  ΔG (A to B) (kcal/mol)  B at equilibrium (%)
N#CC(O)=CCC=O  N#CC(=O)CCC=O  -5.7                    -6.4                    >99
N#CC(O)=CC=CO  N#CC(=O)CCC=O  -9.7                    -10.3                   >99
N#CC(=O)CC=CO  N#CC(=O)CCC=O  -10.0                   -10.2                   >99